# Reaction energies (calculated, gas phase, 298.15 K, ±1.7 to 4 kJ/mol)

reaction: reaction enthalpy (kJ/mol) | Gibbs energy of reaction (kJ/mol) | log10 K
- O=S(=O)(CC(F)(F)F)NCCl + ClCl ⇌ O=S(=O)(NCCl)C(Cl)C(F)(F)F + Cl: -81.7 | -79.4 | 13.9
- O=S(=O)(CC(F)(F)F)NCCl + C ⇌ CCS(=O)(=O)NCCl + FC(F)F: 5.6 | -3.5 | 0.6
- CN(C)C1C=CC(Oc2ccccc2)C=C1 + ClCl ⇌ CN(C)C1C=CC(Oc2cccc(Cl)c2)C=C1 + Cl: -124.4 | -119.8 | 21.0
- CN(C)C1C=CC(Oc2ccccc2)C=C1 + Br ⇌ CN(C)C1C=CC(Oc2ccccc2)CC1Br: -66.2 | -20.2 | 3.5
- COc1cccc(SC)c1C(=O)O + CO ⇌ COC(=O)c1c(OC)cccc1SC + O: -23.7 | -18.1 | 3.2
- COc1cccc(SC)c1C(=O)O + ClCl ⇌ COc1ccc(Cl)c(SC)c1C(=O)O + Cl: -114.0 | -112.1 | 19.6
- COC(=O)CN=[N+]=[N-] + ClCl ⇌ [N-]=[N+]=NCC(=O)OCCl + Cl: -112.0 | -109.2 | 19.1
- COC(=O)CN=[N+]=[N-] + ClCl ⇌ COC(=O)C(Cl)N=[N+]=[N-] + Cl: -113.8 | -110.9 | 19.4
- COC12CCCC1CC2 + ClCl ⇌ COC12CCCC1CC2Cl + Cl: -136.3 | -133.7 | 23.4
- COC12CCCC1CC2 + ClCl ⇌ COC12CCC1CC(Cl)C2 + Cl: -129.7 | -127.9 | 22.4
- COC(CC1CCC1)(OC)P(C)C + [H][H] ⇌ CCCCCC(OC)(OC)P(C)C: -136.4 | -110.7 | 19.4
- COC(CC1CCC1)(OC)P(C)C + ClCl ⇌ COC(CC1(Cl)CCC1)(OC)P(C)C + Cl: -123.0 | -117.0 | 20.5
- CC(=N)OCC#N + [H][H] ⇌ CC(N)OCC#N: -57.3 | -19.9 | 3.5
- CC(=N)OCC#N + O ⇌ CC(=N)OCC(N)=O: -90.1 | -43.4 | 7.6
- ClC1CCO1 + ClCl ⇌ ClC1COC1Cl + Cl: -116.1 | -114.9 | 20.1
- ClC1CCO1 ⇌ C1=COC1 + Cl: 92.3 | 48.8 | -8.5
- CC(=O)NC1CNCC1[Si](C)(C)C + O ⇌ CC(=O)O + C[Si](C)(C)C1CNCC1N: 29.8 | 23.9 | -4.2
- Fc1cnccc1Cc1ccccc1 + C ⇌ Cc1ccccc1 + Cc1ccncc1F: 7.6 | -6.8 | 1.2
- Fc1cnccc1Cc1ccccc1 + ClCl ⇌ Fc1cnccc1Cc1ccccc1Cl + Cl: -125.5 | -121.7 | 21.3
- CN(C)CC(=O)N(C)CO + C ⇌ CC(=O)N(C)CO + CN(C)C: 23.0 | 14.4 | -2.5
- CN(C)CC(=O)N(C)CO ⇌ CN(C)CC(=O)N(C)C=O + [H][H]: 44.5 | 6.0 | -1.0
- Nc1ncc(F)[nH]1 + O[N+](=O)[O-] ⇌ Nc1nc([N+](=O)[O-])c(F)[nH]1 + O: -108.2 | -102.9 | 18.0
- Nc1ncc(F)[nH]1 + ClCl ⇌ Nc1nc(Cl)c(F)[nH]1 + Cl: -109.1 | -107.6 | 18.9